# Enthalpies of homolysis of CC(=O)NN1CCN(Cc2ccccc2)CC1 (computed, isolated molecules, 298.15 K, ±0.6 kcal/mol)

bond,radicals formed,enthalpy of homolysis (kcal/mol)
C-N,CC(=O)NN1CC[N]CC1 + [CH2]c1ccccc1 (benzyl radical),70.8
N-N,CC([NH])=O + c1ccc(CN2CC[N]CC2)cc1,72.7
C-N,C[C]=O (acetyl radical) + [NH]N1CCN(Cc2ccccc2)CC1,76.3
N-H,CC(=O)[N]N1CCN(Cc2ccccc2)CC1 + [H] (hydrogen atom),84.6
C-H,CC(=O)NN1CCN([CH]c2ccccc2)CC1 + [H] (hydrogen atom),85.1
C-C,[CH3] (methyl radical) + O=[C]NN1CCN(Cc2ccccc2)CC1,87.8
C-H,CC(=O)NN1C[CH]N(Cc2ccccc2)CC1 + [H] (hydrogen atom),93.2
C-H,CC(=O)NN1[CH]CN(Cc2ccccc2)CC1 + [H] (hydrogen atom),95.1
C-C,[CH2]N1CCN(NC(C)=O)CC1 + [c]1ccccc1 (phenyl radical),96.1
C-H,[CH2]C(=O)NN1CCN(Cc2ccccc2)CC1 + [H] (hydrogen atom),98.2
C-H,CC(=O)NN1CCN(Cc2c[c]ccc2)CC1 + [H] (hydrogen atom),112.5
C-H,CC(=O)NN1CCN(Cc2[c]cccc2)CC1 + [H] (hydrogen atom),112.7
C-H,CC(=O)NN1CCN(Cc2cc[c]cc2)CC1 + [H] (hydrogen atom),112.8